**Calculated deprotonation enthalpies of CS(=O)(=O)CNC(=O)CC=O (isolated molecules, 298.15 K, ±2 kJ/mol)**

ion formed: atom, deprotonation enthalpy (kJ/mol)
CS(=O)(=O)CNC(=O)[CH-]C=O: C, 1357
CS(=O)(=O)C[N-]C(=O)CC=O: N, 1400
CS(=O)(=O)[CH-]NC(=O)CC=O: C, 1473
[CH2-]S(=O)(=O)CNC(=O)CC=O: C, 1489